Relaxed molecules: calculated positions (Å); atoms in the order of the SMILES, hydrogens last

atom x y z
S1 0.954 0.405 -3.412
C2 -0.030 0.254 -1.939
N3 -0.597 -1.036 -1.549
C4 0.568 -0.520 -0.819
C5 0.329 -0.136 0.587
C6 -0.845 -0.191 1.284
C7 -0.714 0.299 2.613
C8 0.557 0.712 2.896
S9 1.597 0.513 1.550
H10 -0.069 0.443 -4.275
H11 -0.649 1.105 -1.693
H12 -0.291 -1.746 -2.205
H13 1.527 -0.978 -1.033
H14 -1.754 -0.574 0.847
H15 -1.521 0.334 3.327
H16 0.937 1.115 3.818

Bonds of each atom but hydrogen, with their lengths:
S1: C2 1.778, H10 1.339
C2: S1 1.778, N3 1.462, C4 1.487, H11 1.081
N3: C2 1.462, C4 1.468, H12 1.014
C4: C2 1.487, N3 1.468, C5 1.477, H13 1.084
C5: C4 1.477, C6 1.366, S9 1.719
C6: C5 1.366, C7 1.422, H14 1.079
C7: C6 1.422, C8 1.366, H15 1.078
C8: C7 1.366, S9 1.713, H16 1.076
S9: C5 1.719, C8 1.713

Aromatic bonds: C5:C6, C5:S9, C6:C7, C7:C8, C8:S9

SMILES: S[C@H]1N[C@@H]1c1cccs1

atom x y z
O1 2.446 -2.173 -2.415
N2 1.912 -1.119 -2.735
O3 2.036 -0.571 -3.820
C4 1.071 -0.505 -1.718
C5 0.442 0.637 -1.968
C6 -0.445 1.344 -0.987
C7 -0.577 0.658 0.344
C8 0.320 0.933 1.376
C9 0.232 0.274 2.596
C10 -0.767 -0.666 2.768
F11 -0.862 -1.303 3.944
C12 -1.676 -0.966 1.770
C13 -1.571 -0.296 0.556
H14 1.041 -1.079 -0.808
H15 0.579 1.086 -2.943
H16 -1.428 1.465 -1.448
H17 -0.056 2.356 -0.850
H18 1.096 1.671 1.225
H19 0.919 0.480 3.403
H20 -2.442 -1.705 1.947
H21 -2.272 -0.523 -0.236

Bonds of each atom but hydrogen, with their lengths:
O1: N2 1.224
N2: O1 1.224, O3 1.222, C4 1.456
O3: N2 1.222
C4: N2 1.456, C5 1.328, H14 1.076
C5: C4 1.328, C6 1.500, H15 1.082
C6: C5 1.500, C7 1.503, H16 1.092, H17 1.093
C7: C6 1.503, C8 1.395, C13 1.394
C8: C7 1.395, C9 1.389, H18 1.081
C9: C8 1.389, C10 1.382, H19 1.080
C10: C9 1.382, F11 1.341, C12 1.383
F11: C10 1.341
C12: C10 1.383, C13 1.391, H20 1.079
C13: C7 1.394, C12 1.391, H21 1.082

Double bonds: O1=N2, C4=C5
Aromatic bonds: C7:C8, C7:C13, C8:C9, C9:C10, C10:C12, C12:C13

SMILES: O=[N+]([O-])/C=C/Cc1ccc(F)cc1

atom x y z
C1 -0.078 -3.082 2.874
C2 0.065 -1.784 2.603
C3 -0.279 -0.698 3.575
C4 0.634 -1.348 1.291
O5 -0.324 -0.469 0.667
C6 0.089 0.082 -0.487
O7 1.169 -0.142 -0.980
C8 -0.961 0.966 -1.032
C9 -0.795 1.775 -2.085
C10 0.421 1.961 -2.890
C11 0.287 2.128 -4.343
O12 0.513 3.256 -3.509
H13 -0.448 -3.415 3.834
H14 0.177 -3.839 2.145
H15 0.598 -0.088 3.794
H16 -1.034 -0.035 3.154
H17 -0.657 -1.111 4.507
H18 1.566 -0.795 1.425
H19 0.827 -2.191 0.632
H20 -1.910 0.941 -0.515
H21 -1.631 2.391 -2.397
H22 1.350 1.573 -2.501
H23 1.117 1.846 -4.977
H24 -0.697 2.079 -4.791

Bonds of each atom but hydrogen, with their lengths:
C1: C2 1.334, H13 1.081, H14 1.081
C2: C1 1.334, C3 1.498, C4 1.495
C3: C2 1.498, H15 1.090, H16 1.089, H17 1.087
C4: C2 1.495, O5 1.442, H18 1.092, H19 1.087
O5: C4 1.442, C6 1.344
C6: O5 1.344, O7 1.208, C8 1.477
O7: C6 1.208
C8: C6 1.477, C9 1.338, H20 1.081
C9: C8 1.338, C10 1.470, H21 1.084
C10: C9 1.470, C11 1.469, O12 1.438, H22 1.079
C11: C10 1.469, O12 1.421, H23 1.082, H24 1.082
O12: C10 1.438, C11 1.421

Double bonds: C1=C2, C6=O7, C8=C9

SMILES: C=C(C)COC(=O)/C=C\[C@H]1CO1